## Calculated deprotonation enthalpies (gas phase, 298.15 K, machine-learned potential, ±2 kJ/mol)

### N#Cc1ccc2c(S)c[nH]c2c1

ion formed: atom; deprotonation enthalpy (kJ/mol)
N#Cc1ccc2c(S)c[n-]c2c1: N; 1380.1
N#Cc1ccc2c([S-])c[nH]c2c1: S; 1397.7

### N#Cc1ccc2c([N+](=O)[O-])c[nH]c2c1

N#Cc1ccc2c([N+](=O)[O-])c[n-]c2c1: N; 1323.4